# Reaction energies, calculated (isolated molecules, 298.15 K, ±4 kJ/mol)

reaction: type | reaction enthalpy (kJ/mol)
C=CC(Oc1ccccc1)SC=CC#N + Br = C=CC(Oc1ccccc1)SCC(Br)C#N: addition of hydrogen bromide to the C=C bond | -47
C=CC(Oc1ccccc1)SC=CC#N + C = C#N + C=CC(Oc1ccccc1)SC=CC: exchange of groups with methane | 41
C=CC(SC)SC=CCOC + Cl = C=CC(SC)SCC(Cl)COC: addition of hydrogen chloride to the C=C bond | -66
C=CC(SC)SC=CCOC + ClCl = C=CC(SC)SC=CC(Cl)OC + Cl: chlorination of a saturated carbon | -139
C=CC(SC=CB(O)O)c1ccc(C#N)cc1 + C=CC=C = C=CC(SC1CC=CCC1B(O)O)c1ccc(C#N)cc1: Diels-Alder reaction with 1,3-butadiene | -149
C=CC(SC=CB(O)O)c1ccc(C#N)cc1 + C = C=CCSC=CB(O)O + Cc1ccc(C#N)cc1: exchange of groups with methane | 11